Conformers of NC(=O)c1cncc(-c2ccccc2)c1 (computed, gas phase, atoms numbered as in the SMILES, hydrogens last, from a machine-learned potential, ±0.004 eV)

{"conformer": "1", "shape": "H16-N1-C2-O3 -162°; N1-C2-C4-C5 17°; C7-C8-C9-C10 141°", "energy_above_the_lowest_ev": 0.000}
{"conformer": "2", "shape": "H16-N1-C2-O3 158°; N1-C2-C4-C5 158°; C7-C8-C9-C10 140°", "energy_above_the_lowest_ev": 0.036}